Electron affinities of radicals (computed, gas phase, 298.15 K, ±0.02 eV):

radical: anion, electron affinity (eV)
- N#C[CH]NC(=S)NCc1ccccc1: N#C[CH-]NC(=S)NCc1ccccc1, 2.251
- N#C[CH]NC(=S)NO: N#C[CH-]NC(=S)NO, 2.305
- N#C[CH]NC(=S)NOC(F)(F)F: N#C[CH-]NC(=S)NOC(F)(F)F, 2.380
- N#CCNC(=S)N[O]: N#CCNC(=S)N[O-], 2.501
- NC(=S)[N]C1CC1: NC(=S)[N-]C1CC1, 2.704
- N#C[CH]NC(=S)Nc1ccc(C#N)cc1: N#C[CH-]NC(=S)Nc1ccc(C#N)cc1, 2.721
- [NH]C(=S)NC1CC1: [NH-]C(=S)NC1CC1, 2.768
- N#CCNC(=S)[N]O: N#CCNC(=S)[N-]O, 3.057
- Fc1ccc([N]C(=S)NC2CO2)cc1: Fc1ccc([N-]C(=S)NC2CO2)cc1, 3.100
- NC(=S)[N]Br: NC(=S)[N-]Br, 3.120
- [NH]C(=S)NBr: [NH-]C(=S)NBr, 3.279
- F[N]C(=S)Nc1ccc(F)cc1: F[N-]C(=S)Nc1ccc(F)cc1, 3.306
- [NH]C(=S)NC(F)(F)F: [NH-]C(=S)NC(F)(F)F, 3.319
- NC(=S)[N]C(=O)O: NC(=S)[N-]C(=O)O, 3.327
- N#CCNC(=S)[N]Cc1ccccc1: N#CCNC(=S)[N-]Cc1ccccc1, 3.414
- FNC(=S)[N]c1ccc(F)cc1: FNC(=S)[N-]c1ccc(F)cc1, 3.423
- NC(=S)[N]C(F)(F)F: NC(=S)[N-]C(F)(F)F, 3.442
- Fc1ccc(NC(=S)[N]C2CO2)cc1: Fc1ccc(NC(=S)[N-]C2CO2)cc1, 3.471
- N#CC[N]C(=S)NCc1ccccc1: N#CC[N-]C(=S)NCc1ccccc1, 3.496
- N#CCNC(=S)[N]OC(F)(F)F: N#CCNC(=S)[N-]OC(F)(F)F, 3.535
- N#CNC([NH])=S: N#CNC([NH-])=S, 3.539
- N#Cc1ccc([N]C(=S)NCF)cc1: N#Cc1ccc([N-]C(=S)NCF)cc1, 3.570
- N#CC[N]C(=S)NO: N#CC[N-]C(=S)NO, 3.603
- N#CCNC(=S)[N]c1ccc(C#N)cc1: N#CCNC(=S)[N-]c1ccc(C#N)cc1, 3.689
- N#C[N]C(N)=S: N#C[N-]C(N)=S, 3.691
- [NH]C(=S)NC(=O)O: [NH-]C(=S)NC(=O)O, 3.814
- N#Cc1ccc(NC(=S)[N]CF)cc1: N#Cc1ccc(NC(=S)[N-]CF)cc1, 3.902
- N#CC[N]C(=S)NOC(F)(F)F: N#CC[N-]C(=S)NOC(F)(F)F, 4.021
- NC(=S)NC([O])=O: NC(=S)NC(=O)[O-], 4.084
- N#CC[N]C(=S)Nc1ccc(C#N)cc1: N#CC[N-]C(=S)Nc1ccc(C#N)cc1, 4.105